Calculated positions (Å), a relaxed molecule. Atoms in the order of the SMILES, hydrogens last

atom x y z
C1 -3.103 -0.949 -1.711
S2 -2.392 -1.751 -0.264
C3 -2.190 -0.306 0.805
C4 -1.093 0.571 0.271
O5 -1.256 1.439 -0.550
O6 0.097 0.226 0.783
C7 1.258 0.905 0.235
C8 1.432 2.238 0.930
C9 2.424 -0.046 0.431
Si10 2.089 -1.779 -0.215
H11 -3.257 -1.731 -2.452
H12 -4.061 -0.495 -1.465
H13 -2.429 -0.197 -2.110
H14 -3.120 0.256 0.846
H15 -1.932 -0.687 1.790
H16 1.066 1.060 -0.827
H17 1.561 2.085 2.001
H18 2.319 2.740 0.544
H19 0.570 2.877 0.758
H20 2.687 -0.094 1.491
H21 3.293 0.363 -0.089
H22 1.242 -2.555 0.706
H23 3.374 -2.489 -0.382
H24 1.422 -1.683 -1.531

Bonds of each atom but hydrogen, with their lengths:
C1: S2 1.801, H11 1.088, H12 1.088, H13 1.086
S2: C1 1.801, C3 1.809
C3: S2 1.809, C4 1.503, H14 1.087, H15 1.087
C4: C3 1.503, O5 1.206, O6 1.341
O5: C4 1.206
O6: C4 1.341, C7 1.452
C7: O6 1.452, C8 1.513, C9 1.517, H16 1.090
C8: C7 1.513, H17 1.090, H18 1.090, H19 1.087
C9: C7 1.517, Si10 1.880, H20 1.093, H21 1.092
Si10: C9 1.880, H22 1.472, H23 1.478, H24 1.478

Double bond: C4=O5

SMILES: CSCC(=O)O[C@@H](C)C[SiH3]